**Reaction thermochemistry, calculated (gas phase, 298.15 K, ±0.03 eV)**

| reaction | type | reaction enthalpy (eV) |
| --- | --- | --- |
| CC(O)=Cc1ccc([N+](=O)[O-])cc1 + hydrogen ([H][H]) -> CC(O)Cc1ccc([N+](=O)[O-])cc1 | hydrogenation of the C=C bond | -0.965 |
| CC(O)=Cc1cccs1 + hydrogen chloride (Cl) -> CC(O)(Cl)Cc1cccs1 | addition of hydrogen chloride to the C=C bond | -0.540 |
| CC=C(O)CCCO + chlorine (ClCl) -> CC=C(O)CC(Cl)CO + hydrogen chloride (Cl) | chlorination of a saturated carbon | -1.404 |
| CC=C(O)CN + hydrogen bromide (Br) -> CC(Br)C(O)CN | addition of hydrogen bromide to the C=C bond | -0.569 |
| CCC(O)=CBr + hydrogen chloride (Cl) -> CCC(O)(Cl)CBr | addition of hydrogen chloride to the C=C bond | -0.609 |
| CCC=C(C)O + methane (C) -> ethane (CC) + CCC=CO | exchange of groups with methane | 0.344 |
| CCC=C(O)CN + hydrogen bromide (Br) -> CCCC(O)(Br)CN | addition of hydrogen bromide to the C=C bond | -0.824 |
| CCC=C(O)Cc1ccccc1 + methane (C) -> CCC=C(C)O + toluene (Cc1ccccc1) | exchange of groups with methane | 0.108 |
| CN(C)C=C(O)Cc1ccncc1 + chlorine (ClCl) -> CN(C)C=C(O)C(Cl)c1ccncc1 + hydrogen chloride (Cl) | chlorination of a saturated carbon | -1.141 |
| COC(=O)C=C(O)CNC(C)=O + chlorine (ClCl) -> COC(=O)C=C(O)C(Cl)NC(C)=O + hydrogen chloride (Cl) | chlorination of a saturated carbon | -1.267 |
| COC(=O)CC(O)=CC1CC1 + hydrogen bromide (Br) -> COC(=O)CC(O)C(Br)C1CC1 | addition of hydrogen bromide to the C=C bond | -0.576 |
| COC(=O)CC(O)=C[N+](=O)[O-] + bromine (BrBr) -> COC(=O)CC(O)(Br)C(Br)[N+](=O)[O-] | addition of bromine to the C=C bond | -0.605 |